Heats of reaction (computed, gas phase, 298.15 K, machine-learned potential, ±0.04 eV):

reaction: type | heat of reaction (eV)
NC(CCc1ccccc1)C(F)(F)F + chlorine, ClCl → NC(C(Cl)Cc1ccccc1)C(F)(F)F + hydrogen chloride, Cl: chlorination of a saturated carbon | -1.137
NC(CCc1ccccc1)C(F)(F)F + chlorine, ClCl → NC(CC(Cl)c1ccccc1)C(F)(F)F + hydrogen chloride, Cl: chlorination of a saturated carbon | -1.284
NC(CCc1ccccc1)C(F)(F)F + methane, C → CC(F)(F)F + NCCCc1ccccc1: exchange of groups with methane | 0.209
NC(CCc1ccccc1)C(F)(F)F + nitric acid, O[N+](=O)[O-] → NC(CCc1ccc([N+](=O)[O-])cc1)C(F)(F)F + water, O: nitration of the aromatic ring with nitric acid | -1.336